Calculated forces (±0.2 kcal/mol/Å), one bond to hydrogen stretched or pressed. Atoms in the order of the SMILES, hydrogens last

molecule,bond,relaxed length (Å),length (Å),"force on H, away from its neighbour (kcal/mol/Å)",energy above the relaxed shape (kcal/mol)
CC(C)(C)/C=C\N,N7–H19,1.004,1.306,-129.9,26.7
CC(=O)NCC(=O)Oc1ccccc1,C1–H15,1.087,1.001,86.8,3.5
C=C[C@H](C[C@@H](C=C)P(C)C)C(C)=O,C9–H25,1.088,1.197,-61.9,3.7
CC(=O)O/C=C(\O)CCC#N,C8–H17,1.088,0.957,148.8,8.6
OC/C=C/OCc1cccs1,C2–H14,1.090,1.308,-90.1,12.2
C[C@H](CCl)OC(=O)C[C@H]1CO1,C1–H13,1.087,0.999,88.1,3.6
CC1(c2ccncc2)OCCO1,C11–H22,1.091,1.420,-99.0,22.2